Vibrations (calculated, isolated molecules, harmonic)

**C=CCCC(=O)C[C@H](O)S, C7H12O2S**

Frequencies (harmonic, cm-1): 11, 51, 72, 94, 102, 141, 193, 228, 296, 300, 337, 380, 436, 469, 515, 617, 642, 648, 730, 764, 850, 869, 917, 940, 954, 987, 1016, 1028, 1053, 1097, 1106, 1148, 1215, 1243, 1280, 1286, 1304, 1317, 1331, 1382, 1414, 1452, 1455, 1462, 1478, 1492, 1697, 1758, 2718, 3019, 3041, 3048, 3056, 3102, 3102, 3110, 3136, 3147, 3238, 3696
Zero-point energy: 472.4 kJ/mol
Entropy at 298.15 K (vibrations below 60 cm^-1 counted as 60): 458.0 J/(mol K)
Rotational constants (GHz): 2.406, 0.459, 0.427

**C=CCCC(=O)C[C@H](O)SC, C8H14O2S**

Frequencies (harmonic, cm-1): 15, 49, 68, 72, 85, 125, 141, 144, 193, 223, 296, 332, 342, 400, 437, 481, 529, 597, 642, 647, 728, 749, 804, 854, 887, 938, 949, 981, 985, 1001, 1013, 1024, 1054, 1084, 1123, 1137, 1210, 1242, 1261, 1288, 1300, 1317, 1329, 1354, 1371, 1411, 1451, 1462, 1463, 1473, 1477, 1492, 1494, 1696, 1752, 3017, 3050, 3051, 3053, 3055, 3079, 3099, 3116, 3138, 3142, 3146, 3161, 3236, 3685
Zero-point energy: 550.3 kJ/mol
Entropy at 298.15 K (vibrations below 60 cm^-1 counted as 60): 489.7 J/(mol K)
Rotational constants (GHz): 2.011, 0.396, 0.362

**CC#C[C@H](O)CC(=O)CN(C)C, C9H15NO2**

Frequencies (harmonic, cm-1): 20, 26, 51, 69, 100, 117, 160, 181, 214, 249, 264, 296, 320, 328, 390, 394, 423, 467, 504, 530, 559, 672, 720, 780, 822, 873, 918, 989, 1010, 1056, 1058, 1067, 1071, 1097, 1125, 1149, 1170, 1206, 1225, 1259, 1294, 1304, 1312, 1360, 1376, 1387, 1419, 1447, 1454, 1468, 1487, 1492, 1493, 1493, 1506, 1508, 1520, 1534, 1763, 2309, 2977, 2980, 2994, 3043, 3049, 3060, 3072, 3088, 3089, 3117, 3123, 3124, 3132, 3134, 3431
Zero-point energy: 605.7 kJ/mol
Entropy at 298.15 K (vibrations below 60 cm^-1 counted as 60): 496.3 J/(mol K)
Rotational constants (GHz): 1.162, 0.605, 0.566